Computed isomers of C6H10N2O2 (isolated molecules, 298.15 K, ±1.9 kJ/mol)

isomer: relative enthalpy (kJ/mol)
O=[N+]([O-])C/N=C/C1CCC1: 442.1
CC(=O)OC[C@H](C#N)CN: 47.0
CO/C=C/C=N/NC(C)=O: 197.6
C=C[C@H](N)C(=O)NCC=O: 102.0
N#CC[C@H](N)CCC(=O)O: 0.0
COCCn1cc(O)cn1: 196.7
C#CCN[C@H](CN)C(=O)O: 201.5
NNc1ccc(CCO)o1: 216.1